# Bonds broken and formed, calculated (isolated molecules, 298.15 K, bond dissociation enthalpies in kcal/mol, ±0.5 kcal/mol)

CCOC(=O)C=CNC(C)=O + hydrogen, [H][H] -> COC(=O)C=CNC(C)=O + methane, C: ΔH -9.8 kcal/mol
  broken: C-C in CCOC(=O)C=CNC(C)=O 89.9, H-H in hydrogen, [H][H] 104.1
  formed: C-H in COC(=O)C=CNC(C)=O 99.1, C-H in methane, C 104.7

C#Cc1cc(C)on1 + hydrogen sulfide, S -> Cc1cc(S)no1 + acetylene, C#C: ΔH 7.4 kcal/mol
  broken: C-C in C#Cc1cc(C)on1 141.5, S-H in hydrogen sulfide, S 90.9
  formed: C-S in Cc1cc(S)no1 91.8, C-H in acetylene, C#C 133.2

O=Cc1ccc(C2CC2)nc1 + ammonia, N -> aminocyclopropane, NC1CC1 + 3-formylpyridine, O=Cc1cccnc1: ΔH 16.0 kcal/mol
  broken: C-C in O=Cc1ccc(C2CC2)nc1 112.0, N-H in ammonia, N 107.2
  formed: C-N in aminocyclopropane, NC1CC1 95.6, C-H in 3-formylpyridine, O=Cc1cccnc1 107.6

CNC(=O)CBr + hydrogen fluoride, F -> O=C(F)CBr + methylamine, CN: ΔH 17.0 kcal/mol
  broken: C-N in CNC(=O)CBr 97.7, F-H in hydrogen fluoride, F 136.3
  formed: C-F in O=C(F)CBr 117.5, N-H in methylamine, CN 99.5

O=C(O)C1CCCC(OP(=O)(O)O)C1 + hydrogen chloride, Cl -> O=C(O)C1CCC(Cl)C(OP(=O)(O)O)C1 + hydrogen, [H][H]: ΔH 14.8 kcal/mol
  broken: C-H in O=C(O)C1CCCC(OP(=O)(O)O)C1 99.9, Cl-H in hydrogen chloride, Cl 103.0
  formed: C-Cl in O=C(O)C1CCC(Cl)C(OP(=O)(O)O)C1 84.0, H-H in hydrogen, [H][H] 104.1

NC(=O)C1CCCC(C=O)N1 + chloromethane, CCl -> acetaldehyde, CC=O + NC(=O)C1CCCC(Cl)N1: ΔH -6.7 kcal/mol
  broken: C-C in NC(=O)C1CCCC(C=O)N1 77.1, C-Cl in chloromethane, CCl 83.6
  formed: C-C in acetaldehyde, CC=O 84.4, C-Cl in NC(=O)C1CCCC(Cl)N1 83.0